Conformers, computed (isolated molecules, atoms numbered as in the SMILES, hydrogens last, ±0.4 kJ/mol)

CN(/C=C/Br)C[N+](=O)[O-]:

| conformer | shape | energy above the lowest (kJ/mol) |
| --- | --- | --- |
| 1 | C1-N2-C3-C4 -6°; C1-N2-C6-N7 -73°; N2-C6-N7-O8 178° | 0.00 |
| 2 | C1-N2-C3-C4 -152°; C1-N2-C6-N7 81°; N2-C6-N7-O8 159° | 3.41 |
| 3 | C1-N2-C3-C4 -6°; C1-N2-C6-N7 -67°; N2-C6-N7-O8 -71° | 4.92 |
| 4 | C1-N2-C3-C4 -5°; C1-N2-C6-N7 -72°; N2-C6-N7-O8 -97° | 4.97 |

CN(/C=C\Br)C[N+](=O)[O-]:

| conformer | shape | energy above the lowest (kJ/mol) |
| --- | --- | --- |
| 1 | C1-N2-C3-C4 157°; C1-N2-C6-N7 -76°; N2-C6-N7-O8 0° | 0.00 |
| 2 | C1-N2-C3-C4 16°; C1-N2-C6-N7 71°; N2-C6-N7-O8 -95° | 8.71 |

CN(/C=C/Br)Cc1cccs1:

| conformer | shape | energy above the lowest (kJ/mol) |
| --- | --- | --- |
| 1 | C1-N2-C3-C4 -7°; C1-N2-C6-C7 -59°; N2-C6-C7-C8 115° | 0.00 |
| 2 | C1-N2-C3-C4 -6°; C1-N2-C6-C7 -62°; N2-C6-C7-C8 -71° | 1.34 |
| 3 | C1-N2-C3-C4 152°; C1-N2-C6-C7 -69°; N2-C6-C7-C8 -27° | 8.07 |

CN(/C=C/C#N)CC#N:

| conformer | shape | energy above the lowest (kJ/mol) |
| --- | --- | --- |
| 1 | C1-N2-C3-C4 -9°; C1-N2-C7-C8 -64° | 0.00 |
| 2 | C1-N2-C3-C4 -152°; C1-N2-C7-C8 74° | 0.83 |

CN(/C=C\C#N)CC#N:

| conformer | shape | energy above the lowest (kJ/mol) |
| --- | --- | --- |
| 1 | C1-N2-C3-C4 162°; C1-N2-C7-C8 -71° | 0.00 |
| 2 | C1-N2-C3-C4 -13°; C1-N2-C7-C8 -66° | 0.96 |
| 3 | C1-N2-C3-C4 156°; C1-N2-C7-C8 51° | 3.74 |

CN(/C=C/C#N)CC(F)F:

| conformer | shape | energy above the lowest (kJ/mol) |
| --- | --- | --- |
| 1 | C1-N2-C3-C4 -2°; C1-N2-C7-C8 -77°; N2-C7-C8-F9 63° | 0.00 |
| 2 | C1-N2-C3-C4 -3°; C1-N2-C7-C8 -77°; N2-C7-C8-F9 -58° | 1.55 |
| 3 | C1-N2-C3-C4 -170°; C1-N2-C7-C8 87°; N2-C7-C8-F9 176° | 2.46 |
| 4 | C1-N2-C3-C4 -5°; C1-N2-C7-C8 -74°; N2-C7-C8-F9 178° | 3.20 |
| 5 | C1-N2-C3-C4 169°; C1-N2-C7-C8 -81°; N2-C7-C8-F9 -57° | 8.12 |